Calculated conformers (gas phase, atoms numbered as in the SMILES, hydrogens last, ±0.4 kJ/mol)

C[C@H](n1c(O)cc2c1O[C@H](F)[C@H]2CO)[Si](C)(C)CC(F)(F)F

conformer,shape,relative energy (kJ/mol)
1,C1-C2-N3-C4 -75°; N3-C4-O5-H27 166°; C10-C12-C13-O14 53°; C12-C13-O14-H33 51°; C1-C2-Si15-C16 -91°,0.00
2,C1-C2-N3-C4 137°; N3-C4-O5-H27 172°; C10-C12-C13-O14 -66°; C12-C13-O14-H33 178°; C1-C2-Si15-C16 170°,0.82
3,C1-C2-N3-C4 138°; N3-C4-O5-H27 -171°; C10-C12-C13-O14 -66°; C12-C13-O14-H33 179°; C1-C2-Si15-C16 -50°,1.90
4,C1-C2-N3-C4 141°; N3-C4-O5-H27 174°; C10-C12-C13-O14 -66°; C12-C13-O14-H33 179°; C1-C2-Si15-C16 169°,3.53
5,C1-C2-N3-C4 -63°; N3-C4-O5-H27 168°; C10-C12-C13-O14 -66°; C12-C13-O14-H33 177°; C1-C2-Si15-C16 47°,5.99

C[C@H](n1c(O)cc2c1O[C@H](F)[C@@H]2CO)[Si](C)(C)CC(F)(F)F

conformer,shape,relative energy (kJ/mol)
1,C1-C2-N3-C4 138°; N3-C4-O5-H27 -176°; C10-C12-C13-O14 60°; C12-C13-O14-H33 -80°; C1-C2-Si15-C16 -72°,0.00
2,C1-C2-N3-C4 140°; N3-C4-O5-H27 -179°; C10-C12-C13-O14 67°; C12-C13-O14-H33 -167°; C1-C2-Si15-C16 -76°,0.75
3,C1-C2-N3-C4 140°; N3-C4-O5-H27 -173°; C10-C12-C13-O14 67°; C12-C13-O14-H33 -168°; C1-C2-Si15-C16 157°,3.43
4,C1-C2-N3-C4 -63°; N3-C4-O5-H27 176°; C10-C12-C13-O14 61°; C12-C13-O14-H33 -80°; C1-C2-Si15-C16 -73°,5.82
5,C1-C2-N3-C4 -63°; N3-C4-O5-H27 172°; C10-C12-C13-O14 61°; C12-C13-O14-H33 -79°; C1-C2-Si15-C16 162°,6.42

C[C@H](n1c(O)cc2c1O[C@@H](F)[C@H]2CO)[Si](C)(C)CC(F)(F)F

conformer,shape,relative energy (kJ/mol)
1,C1-C2-N3-C4 140°; N3-C4-O5-H27 -150°; C10-C12-C13-O14 -61°; C12-C13-O14-H33 80°; C1-C2-Si15-C16 -46°,0.00
2,C1-C2-N3-C4 -65°; N3-C4-O5-H27 178°; C10-C12-C13-O14 -61°; C12-C13-O14-H33 81°; C1-C2-Si15-C16 44°,1.70
3,C1-C2-N3-C4 -68°; N3-C4-O5-H27 -173°; C10-C12-C13-O14 -61°; C12-C13-O14-H33 79°; C1-C2-Si15-C16 154°,3.13
4,C1-C2-N3-C4 136°; N3-C4-O5-H27 -165°; C10-C12-C13-O14 -68°; C12-C13-O14-H33 167°; C1-C2-Si15-C16 58°,6.23
5,C1-C2-N3-C4 -64°; N3-C4-O5-H27 171°; C10-C12-C13-O14 -67°; C12-C13-O14-H33 167°; C1-C2-Si15-C16 -72°,6.33